# Reaction enthalpies from bond strengths, computed (isolated molecules, 298.15 K, bond dissociation enthalpies in kJ/mol, ±2 kJ/mol)

C#Cc1cc(C#C)cc(C=O)c1 + C → C#Cc1cc(C)cc(C#C)c1 + C=O; broken C-C in C#Cc1cc(C#C)cc(C=O)c1 412, C-H in C 438; formed C-C in C#Cc1cc(C)cc(C#C)c1 435, C-H in C=O 368; ΔH 850 - 803 = 47 kJ/mol

C#Cc1cc(C)cc(C(C)=O)c1 + N → CN + C#Cc1cc(C)cc(C=O)c1; broken C-C in C#Cc1cc(C)cc(C(C)=O)c1 357, N-H in N 449; formed C-N in CN 352, C-H in C#Cc1cc(C)cc(C=O)c1 381; ΔH 806 - 733 = 73 kJ/mol

C#Cc1cc(C=C)cc(OC)c1 + OO → COO + C#Cc1cc(O)cc(C=C)c1; broken O-C in C#Cc1cc(C=C)cc(OC)c1 427, O-O in OO 210; formed O-O in COO 184, C-O in C#Cc1cc(O)cc(C=C)c1 467; ΔH 637 - 651 = -14 kJ/mol

C#Cc1cc(CC)cc(C(=O)OC)c1 + N → C#CN + CCc1cccc(C(=O)OC)c1; broken C-C in C#Cc1cc(CC)cc(C(=O)OC)c1 584, N-H in N 449; formed C-N in C#CN 505, C-H in CCc1cccc(C(=O)OC)c1 472; ΔH 1033 - 977 = 56 kJ/mol